## Conformers, calculated (isolated molecules, atoms numbered as in the SMILES, hydrogens last, machine-learned potential, ±0.004 eV)

### C=C[C@H](C)O/C=C/C(C)C

conformer: shape | ΔE (eV)
1: C1-C2-C3-C4 -108°; C2-C3-O5-C6 -75°; C3-O5-C6-C7 -1°; C6-C7-C8-C9 -120° | 0.000
2: C1-C2-C3-C4 -107°; C2-C3-O5-C6 -74°; C3-O5-C6-C7 0°; C6-C7-C8-C9 -1° | 0.030
3: C1-C2-C3-C4 -118°; C2-C3-O5-C6 -70°; C3-O5-C6-C7 162°; C6-C7-C8-C9 120° | 0.031
4: C1-C2-C3-C4 -113°; C2-C3-O5-C6 -159°; C3-O5-C6-C7 0°; C6-C7-C8-C9 -118° | 0.037
5: C1-C2-C3-C4 -16°; C2-C3-O5-C6 -78°; C3-O5-C6-C7 0°; C6-C7-C8-C9 -120° | 0.048

### C=C[C@H](C)O/C=C\C(C)C

1: C1-C2-C3-C4 114°; C2-C3-O5-C6 -76°; C3-O5-C6-C7 168°; C6-C7-C8-C9 -123° | 0.000
2: C1-C2-C3-C4 -118°; C2-C3-O5-C6 -69°; C3-O5-C6-C7 -170°; C6-C7-C8-C9 -128° | 0.006
3: C1-C2-C3-C4 -113°; C2-C3-O5-C6 -165°; C3-O5-C6-C7 -159°; C6-C7-C8-C9 -110° | 0.044
4: C1-C2-C3-C4 -7°; C2-C3-O5-C6 63°; C3-O5-C6-C7 163°; C6-C7-C8-C9 -114° | 0.071
5: C1-C2-C3-C4 137°; C2-C3-O5-C6 69°; C3-O5-C6-C7 173°; C6-C7-C8-C9 -125° | 0.091

### C#CC[C@H](C(=O)O)c1ccc([N+](=O)[O-])cc1

1: C2-C3-C4-C5 -178°; C3-C4-C5-O6 -28°; C4-C5-O7-H21 177°; C3-C4-C8-C9 67°; C10-C11-N12-O13 -1° | 0.000
2: C2-C3-C4-C5 -65°; C3-C4-C5-O6 -38°; C4-C5-O7-H21 178°; C3-C4-C8-C9 -116°; C10-C11-N12-O13 178° | 0.012
3: C2-C3-C4-C5 -58°; C3-C4-C5-O6 135°; C4-C5-O7-H21 -179°; C3-C4-C8-C9 58°; C10-C11-N12-O13 179° | 0.061
4: C2-C3-C4-C5 58°; C3-C4-C5-O6 -124°; C4-C5-O7-H21 -179°; C3-C4-C8-C9 -99°; C10-C11-N12-O13 -180° | 0.071

### C[Si](C)(C)CNC(=O)Cc1ccco1

1: C1-Si2-C5-N6 -178°; Si2-C5-N6-C7 -96°; C5-N6-C7-O8 -10°; N6-C7-C9-C10 -52°; C7-C9-C10-C11 -97° | 0.000
2: C1-Si2-C5-N6 60°; Si2-C5-N6-C7 -93°; C5-N6-C7-O8 -9°; N6-C7-C9-C10 -50°; C7-C9-C10-C11 -98° | 0.000
3: C1-Si2-C5-N6 -61°; Si2-C5-N6-C7 -95°; C5-N6-C7-O8 -10°; N6-C7-C9-C10 -59°; C7-C9-C10-C11 -97° | 0.001
4: C1-Si2-C5-N6 -57°; Si2-C5-N6-C7 95°; C5-N6-C7-O8 5°; N6-C7-C9-C10 -18°; C7-C9-C10-C11 -109° | 0.023
5: C1-Si2-C5-N6 -58°; Si2-C5-N6-C7 97°; C5-N6-C7-O8 2°; N6-C7-C9-C10 -13°; C7-C9-C10-C11 97° | 0.024

### CC(C)OCC1CCC1

1: C1-C2-O4-C5 168°; C2-O4-C5-C6 -166°; O4-C5-C6-C7 54° | 0.000
2: C1-C2-O4-C5 164°; C2-O4-C5-C6 -176°; O4-C5-C6-C7 52° | 0.000
3: C1-C2-O4-C5 -165°; C2-O4-C5-C6 174°; O4-C5-C6-C7 -68° | 0.008
4: C1-C2-O4-C5 170°; C2-O4-C5-C6 -166°; O4-C5-C6-C7 170° | 0.023
5: C1-C2-O4-C5 164°; C2-O4-C5-C6 -176°; O4-C5-C6-C7 49° | 0.028

### c1cc2c(nn1)C[C@H](Nc1cnc3nc4c(nc3n1)SCN4)CO2

1: C7-C8-N9-C10 174°; C8-N9-C10-C11 171° | 0.000
2: C7-C8-N9-C10 70°; C8-N9-C10-C11 -169° | 0.013
3: C7-C8-N9-C10 70°; C8-N9-C10-C11 -168° | 0.016
4: C7-C8-N9-C10 158°; C8-N9-C10-C11 -169° | 0.031